**Calculated reaction enthalpies from bond strengths (isolated molecules, 298.15 K, bond dissociation enthalpies in kJ/mol, ±2 kJ/mol)**

C=COCC=CCc1ccccc1 + [H][H] -> C=CO + CC=CCc1ccccc1; broken O-C in C=COCC=CCc1ccccc1 212.9, H-H in [H][H] 435.4; formed O-H in C=CO 357.9, C-H in CC=CCc1ccccc1 365.5; ΔH 648.3 - 723.4 = -75.1 kJ/mol